# Conformers of OCOc1ccncc1, computed (gas phase, atoms numbered as in the SMILES, hydrogens last, ±0.004 eV)

conformer: shape | ΔE (eV)
1: H10-O1-C2-O3 66°; O1-C2-O3-C4 73°; C2-O3-C4-C5 170° | 0.000
2: H10-O1-C2-O3 -72°; O1-C2-O3-C4 74°; C2-O3-C4-C5 -174° | 0.072
3: H10-O1-C2-O3 65°; O1-C2-O3-C4 180°; C2-O3-C4-C5 -2° | 0.094